Enthalpies of isomers of C9H10O2, calculated (isolated molecules, 298.15 K, machine-learned potential, ±0.9 kJ/mol)

| isomer | ΔH relative to the lowest isomer listed (kJ/mol) |
| --- | --- |
| CC#C/C=C\C=C/OC(C)=O | 0 |
| CC#C/C=C\C=C\OC(C)=O | 0 |
| CC#C/C=C/C=C\OC(C)=O | 2 |
| CC#C/C=C/C=C/OC(C)=O | 2 |